Conformers, computed (gas phase, atoms numbered as in the SMILES, hydrogens last, ±0.1 kcal/mol):

C#CC/N=C\C=C/B(O)O

{"conformer": "1", "shape": "C2-C3-N4-C5 73°; N4-C5-C6-C7 179°; C6-C7-B8-O9 178°; C7-B8-O9-H17 -1°; C7-B8-O10-H18 180°", "delta_e_kcal_per_mol": 0.00}
{"conformer": "2", "shape": "C2-C3-N4-C5 75°; N4-C5-C6-C7 177°; C6-C7-B8-O9 1°; C7-B8-O9-H17 180°; C7-B8-O10-H18 0°", "delta_e_kcal_per_mol": 0.01}
{"conformer": "3", "shape": "C2-C3-N4-C5 79°; N4-C5-C6-C7 166°; C6-C7-B8-O9 -36°; C7-B8-O9-H17 -3°; C7-B8-O10-H18 178°", "delta_e_kcal_per_mol": 0.43}

CC(=O)CN(C)/C=C/C(F)(F)F

{"conformer": "1", "shape": "C1-C2-C4-N5 -176°; C2-C4-N5-C6 69°; C4-N5-C7-C8 159°; C7-C8-C9-F10 124°", "delta_e_kcal_per_mol": 0.00}
{"conformer": "2", "shape": "C1-C2-C4-N5 -179°; C2-C4-N5-C6 70°; C4-N5-C7-C8 160°; C7-C8-C9-F10 126°", "delta_e_kcal_per_mol": 0.01}
{"conformer": "3", "shape": "C1-C2-C4-N5 169°; C2-C4-N5-C6 78°; C4-N5-C7-C8 -7°; C7-C8-C9-F10 -4°", "delta_e_kcal_per_mol": 0.26}
{"conformer": "4", "shape": "C1-C2-C4-N5 50°; C2-C4-N5-C6 63°; C4-N5-C7-C8 157°; C7-C8-C9-F10 -117°", "delta_e_kcal_per_mol": 0.27}
{"conformer": "5", "shape": "C1-C2-C4-N5 32°; C2-C4-N5-C6 -140°; C4-N5-C7-C8 -8°; C7-C8-C9-F10 -3°", "delta_e_kcal_per_mol": 0.50}